**Conformers, calculated (isolated molecules, atoms numbered as in the SMILES, hydrogens last, ±0.1 kcal/mol)**

C=CCC1=C[C@@H]1CCl

conformer,shape,ΔE (kcal/mol)
1,C1-C2-C3-C4 -121°; C2-C3-C4-C5 120°; C5-C6-C7-Cl8 -149°,0.00
2,C1-C2-C3-C4 121°; C2-C3-C4-C5 -1°; C5-C6-C7-Cl8 -142°,0.19
3,C1-C2-C3-C4 122°; C2-C3-C4-C5 -129°; C5-C6-C7-Cl8 -140°,0.21
4,C1-C2-C3-C4 -120°; C2-C3-C4-C5 1°; C5-C6-C7-Cl8 -146°,0.27
5,C1-C2-C3-C4 113°; C2-C3-C4-C5 115°; C5-C6-C7-Cl8 83°,0.62

CCC(=O)n1cc(NOP(C)C)c(N(C)C)c1C(F)(F)F

conformer,shape,ΔE (kcal/mol)
1,C1-C2-C3-O4 9°; C2-C3-N5-C6 -24°; C6-C7-N8-O9 -25°; C7-N8-O9-P10 124°; N8-O9-P10-C11 51°,0.00
2,C1-C2-C3-O4 -20°; C2-C3-N5-C6 -152°; C6-C7-N8-O9 23°; C7-N8-O9-P10 -130°; N8-O9-P10-C11 -180°,1.92
3,C1-C2-C3-O4 25°; C2-C3-N5-C6 153°; C6-C7-N8-O9 -22°; C7-N8-O9-P10 117°; N8-O9-P10-C11 -174°,2.50
4,C1-C2-C3-O4 -110°; C2-C3-N5-C6 25°; C6-C7-N8-O9 11°; C7-N8-O9-P10 -121°; N8-O9-P10-C11 50°,3.78
5,C1-C2-C3-O4 9°; C2-C3-N5-C6 153°; C6-C7-N8-O9 -5°; C7-N8-O9-P10 116°; N8-O9-P10-C11 -50°,4.18